Conformers (computed, isolated molecules, atoms numbered as in the SMILES, hydrogens last, from a machine-learned potential, ±0.004 eV)

CC#C[C@@H]1NC(=O)[C@@H]1C1CCC1

conformer  shape               relative energy (eV)
1          C6-C8-C9-C10 -36°   0.000
2          C6-C8-C9-C10 82°    0.036
3          C6-C8-C9-C10 -33°   0.042
4          C6-C8-C9-C10 -51°   0.081
5          C6-C8-C9-C10 -160°  0.081

CC#C[C@@H]1NC(=O)[C@H]1C1CCC1

conformer  shape              relative energy (eV)
1          C6-C8-C9-C10 -63°  0.000
2          C6-C8-C9-C10 53°   0.027
3          C6-C8-C9-C10 178°  0.033
4          C6-C8-C9-C10 -77°  0.033

CC#C[C@@H]1NC(=O)[C@@H]1C=O

conformer  shape              relative energy (eV)
1          C6-C8-C9-O10 130°  0.000
2          C6-C8-C9-O10 129°  0.001
3          C6-C8-C9-O10 -3°   0.089

CC#C[C@@H]1NC(=O)[C@@H]1CC(=O)O

conformer  shape                                                                                     relative energy (eV)
1          C6-C8-C9-C10 -173°; C8-C9-C10-O11 -13°; C9-C10-O12-H21 178°                               0.000
2          C6-C8-C9-C10 -174°; C8-C9-C10-O11 -10°; C9-C10-O12-H21 179°                               0.000
3          C6-C8-C9-C10 -164°; C8-C9-C10-O11 151°; C9-C10-O12-H21 -179°                              0.036
4          C6-C8-C9-C10 79°; C8-C9-C10-O11 133°; C9-C10-O12-H21 2°; hydrogen bond O12-H···O7 1.80 Å  0.054
5          C6-C8-C9-C10 86°; C8-C9-C10-O11 27°; C9-C10-O12-H21 -178°                                 0.092

CC#C[C@@H]1NC(=O)[C@H]1CC(=O)O

conformer  shape                                                                                        relative energy (eV)
1          C6-C8-C9-C10 48°; C8-C9-C10-O11 10°; C9-C10-O12-H21 -180°                                    0.000
2          C6-C8-C9-C10 172°; C8-C9-C10-O11 -3°; C9-C10-O12-H21 180°                                    0.003
3          C6-C8-C9-C10 -78°; C8-C9-C10-O11 -134°; C9-C10-O12-H21 -1°; hydrogen bond O12-H···O7 1.79 Å  0.017
4          C6-C8-C9-C10 174°; C8-C9-C10-O11 94°; C9-C10-O12-H21 177°                                    0.043
5          C6-C8-C9-C10 -83°; C8-C9-C10-O11 -29°; C9-C10-O12-H21 179°                                   0.064

CC#C[C@@H]1NC(=O)[C@@H]1COC

conformer  shape                                   relative energy (eV)
1          C6-C8-C9-O10 -179°; C8-C9-O10-C11 176°  0.000
2          C6-C8-C9-O10 -178°; C8-C9-O10-C11 174°  0.000
3          C6-C8-C9-O10 93°; C8-C9-O10-C11 -78°    0.058
4          C6-C8-C9-O10 92°; C8-C9-O10-C11 -78°    0.058
5          C6-C8-C9-O10 -179°; C8-C9-O10-C11 -81°  0.068